Electron affinities of radicals, calculated (gas phase, 298.15 K, ±3 kJ/mol):

radical	anion	electron affinity (kJ/mol)
CC(C)(C)C1(B([O])O)CCCC1CO	CC(C)(C)C1(B([O-])O)CCCC1CO	343
CC(C)(C)C1(C(=O)[N]c2nnco2)NC1B(O)O	CC(C)(C)C1(C(=O)[N-]c2nnco2)NC1B(O)O	373
CC(C)(C)C1(C(=O)Nc2nnco2)NC1B([O])O	CC(C)(C)C1(C(=O)Nc2nnco2)NC1B([O-])O	359